## Computed electron affinities of radicals (isolated molecules, 298.15 K, machine-learned potential, ±0.03 eV)

radical,anion,electron affinity (eV)
CC(=O)Nc1cccc(C(=O)[CH]N)c1,CC(=O)Nc1cccc(C(=O)[CH-]N)c1,1.523
CC(=O)Nc1cccc(C(=O)[CH]N(C)C)c1,CC(=O)Nc1cccc(C(=O)[CH-]N(C)C)c1,1.544
CC(=O)Nc1cccc(C(=O)C[NH])c1,CC(=O)Nc1cccc(C(=O)C[NH-])c1,1.621
[CH2]C(=O)Nc1cccc(C(=O)CCN)c1,[CH2-]C(=O)Nc1cccc(C(=O)CCN)c1,2.030
[CH2]C(=O)Nc1cccc(C(=O)CN(C)C)c1,[CH2-]C(=O)Nc1cccc(C(=O)CN(C)C)c1,2.163
[CH2]C(=O)Nc1cccc(C(=O)CN)c1,[CH2-]C(=O)Nc1cccc(C(=O)CN)c1,2.198
CC(=O)Nc1cccc(C(=O)[CH]F)c1,CC(=O)Nc1cccc(C(=O)[CH-]F)c1,2.222
[CH2]C(=O)Nc1cccc(C(=O)CC=O)c1,[CH2-]C(=O)Nc1cccc(C(=O)CC=O)c1,2.248
[CH2]C(=O)Nc1cccc(C(=O)CCl)c1,[CH2-]C(=O)Nc1cccc(C(=O)CCl)c1,2.318
[CH2]C(=O)Nc1cccc(C(=O)CF)c1,[CH2-]C(=O)Nc1cccc(C(=O)CF)c1,2.324
CC(=O)Nc1cccc(C(=O)[CH]CN)c1,CC(=O)Nc1cccc(C(=O)[CH-]CN)c1,2.337
CC(=O)Nc1cccc(C(=O)[CH]Cl)c1,CC(=O)Nc1cccc(C(=O)[CH-]Cl)c1,2.423
CC(=O)[N]c1cccc(C(=O)CN(C)C)c1,CC(=O)[N-]c1cccc(C(=O)CN(C)C)c1,2.935
CC(=O)[N]c1cccc(C(=O)CCN)c1,CC(=O)[N-]c1cccc(C(=O)CCN)c1,2.978
CC(=O)[N]c1cccc(C(=O)CN)c1,CC(=O)[N-]c1cccc(C(=O)CN)c1,3.030
CC(=O)Nc1cccc(C(=O)[CH]C=O)c1,CC(=O)Nc1cccc(C(=O)[CH-]C=O)c1,3.138
CC(=O)[N]c1cccc(C(=O)CCl)c1,CC(=O)[N-]c1cccc(C(=O)CCl)c1,3.146
CC(=O)[N]c1cccc(C(=O)CF)c1,CC(=O)[N-]c1cccc(C(=O)CF)c1,3.170
CC(=O)[N]c1cccc(C(=O)CC=O)c1,CC(=O)[N-]c1cccc(C(=O)CC=O)c1,3.196